**Bond strengths of COC(=O)CC(=O)OC(=O)CSC (computed, isolated molecules, 298.15 K, ±0.02 eV)**

bond	radicals formed	bond dissociation enthalpy (eV)
C-O	methoxy radical (C[O]) + CSCC(=O)OC(=O)C[C]=O	4.391
C-H	[CH2]OC(=O)CC(=O)OC(=O)CSC + hydrogen atom ([H])	4.337
C-H	COC(=O)[CH]C(=O)OC(=O)CSC + hydrogen atom ([H])	4.123
C-H	[CH2]SCC(=O)OC(=O)CC(=O)OC + hydrogen atom ([H])	4.095
C-O	COC(=O)CC([O])=O + CSC[C]=O	3.952
C-O	methyl radical ([CH3]) + CSCC(=O)OC(=O)CC([O])=O	3.881
C-O	COC(=O)C[C]=O + CSCC([O])=O	3.810
C-C	CO[C]=O + [CH2]C(=O)OC(=O)CSC	3.781
C-C	[CH2]C(=O)OC + CSCC(=O)O[C]=O	3.674
C-H	COC(=O)CC(=O)OC(=O)[CH]SC + hydrogen atom ([H])	3.642
C-C	COC(=O)CC(=O)O[C]=O + [CH2]SC	3.588
C-S	COC(=O)CC(=O)OC(=O)C[S] + methyl radical ([CH3])	3.274
C-S	[CH2]C(=O)OC(=O)CC(=O)OC + C[S]	2.946